## Calculated geometry of CO[C@H]1CC[C@H]2SCC[C@H]2[C@H]1Cl, C9H15ClOS (isolated molecules, Å, at the energy minimum)

Rotational constants (GHz): 1.033, 0.564, 0.458

27
C9H15ClOS
C -1.385 0.394 0.161
C 0.116 -0.824 -1.502
H -1.731 0.179 -1.970
C -2.427 -1.644 0.944
C -1.308 -0.405 -1.149
Cl -0.371 2.404 1.720
H -2.262 -2.613 1.406
C 1.050 0.381 -1.537
H 1.693 1.983 -0.225
H 0.476 -1.538 -0.761
H 0.726 1.097 -2.299
S -2.398 -1.841 -0.875
H -0.640 2.248 -0.581
H -0.360 -1.118 1.313
H -3.408 -1.275 1.239
H 0.113 -1.338 -2.463
H 3.330 1.243 1.180
H -1.512 -0.177 2.255
H 2.062 0.074 -1.804
H 3.243 -0.448 1.718
C 2.970 0.243 0.926
C -0.347 1.510 0.166
C -1.335 -0.637 1.284
H -2.368 0.873 0.203
O 1.562 0.227 0.833
H 3.444 -0.080 -0.004
C 1.070 1.082 -0.179